Computed tautomers (isolated molecules, 298.15 K, ±0.018 eV)

tautomer A: tautomer B, ΔH (A to B) (eV), ΔG (A to B) (eV)
CC(CCO)C(=O)OO: CC(CCO)=C(O)OO, 0.969, 0.973